Isomers, computed (isolated molecules, 298.15 K):

C10H16N4O3S (±1.2 kJ/mol)

isomer	relative enthalpy (kJ/mol)
Cc1noc([C@H](/C=N/O)N[C@@]2(CO)CCCS2)n1	4
Cc1noc([C@H](/C=N/O)N[C@]2(CO)CCCS2)n1	0
Cc1noc([C@H](/C=N\O)N[C@]2(CO)CCCS2)n1	12
Cc1noc([C@H](/C=N\O)N[C@@]2(CO)CCCS2)n1	2

C5H6N2O2S (±0.8 kJ/mol)

isomer	relative enthalpy (kJ/mol)
CSCC(=O)O/N=C/C#N	2
CSCC(=O)O/N=C\C#N	0

C4H9OP (±1.2 kJ/mol)

isomer	relative enthalpy (kJ/mol)
CC(=O)CCP	23
C[P@H]CC(C)=O	2
C=C(C)C[P@H]O	0
OC[P@H]C1CC1	130

C5H10N4O (±1.9 kJ/mol)

isomer	relative enthalpy (kJ/mol)
CC(C)(C)Oc1nnn[nH]1	0
NNc1cn[nH]c1CCO	42